## Reaction energies, computed (isolated molecules, 298.15 K, ±0.7 kcal/mol)

reaction: type | ΔH (kcal/mol)
CN(C)C(Br)C(Br)C(=O)C[Si](C)(C)C = CN(C)C=CC(=O)C[Si](C)(C)C + BrBr (bromine): reverse of the addition of bromine to the C=C bond | 22.9
CN(C)C(O)CC(=O)C[Si](C)(C)C = CN(C)C=CC(=O)C[Si](C)(C)C + O (water): reverse of the addition of water to the C=C bond | 5.9
CN(C)CC(=O)C(Br)CCN = CN(C)CC(=O)C=CCN + Br (hydrogen bromide): reverse of the addition of hydrogen bromide to the C=C bond | 15.9
CN=C(C=CCN)CN(C)C + O (water) = CN(C)CC(=O)C=CCN + CN (methylamine): reverse of the imine formation with methylamine | 1.0
COC(=O)C(Br)C(Br)C(=O)CCC(=O)O = COC(=O)C=CC(=O)CCC(=O)O + BrBr (bromine): reverse of the addition of bromine to the C=C bond | 22.4
COC(=O)CC(O)C(=O)CCC(=O)O = COC(=O)C=CC(=O)CCC(=O)O + O (water): reverse of the addition of water to the C=C bond | 12.3
COC(=O)C(Br)C(Br)C(=O)Cc1ccc(F)cc1 = COC(=O)C=CC(=O)Cc1ccc(F)cc1 + BrBr (bromine): reverse of the addition of bromine to the C=C bond | 23.6
COC(=O)C(Br)CC(=O)Cc1ccc(F)cc1 = COC(=O)C=CC(=O)Cc1ccc(F)cc1 + Br (hydrogen bromide): reverse of the addition of hydrogen bromide to the C=C bond | 15.0
COC(=O)C=CC(C)(O)OC = COC(=O)C=CC(C)=O + CO (methanol): reverse of the addition of methanol to the carbonyl group | 8.8
COC(=O)CCC(C)=O = COC(=O)C=CC(C)=O + [H][H] (hydrogen): reverse of the hydrogenation of the C=C bond | 30.6
COC(=O)CC(=O)CC(Br)CC(C)=O = COC(=O)CC(=O)C=CCC(C)=O + Br (hydrogen bromide): reverse of the addition of hydrogen bromide to the C=C bond | 15.9
COC(=O)CC(=O)CC(O)CC(C)=O = COC(=O)CC(=O)C=CCC(C)=O + O (water): reverse of the addition of water to the C=C bond | 12.1
CCCC(=O)O + COC=CC=O = COC=CC(=O)CCC(=O)O + C (methane): reverse of the exchange of groups with methane | -9.0
COC=CC(O)(O)CCC(=O)O = COC=CC(=O)CCC(=O)O + O (water): reverse of the hydration of the carbonyl group | 2.1
COC=CC(=O)C(Cl)OC(C)=O + Cl (hydrogen chloride) = COC=CC(=O)COC(C)=O + ClCl (chlorine): reverse of the chlorination of a saturated carbon | 27.0
COC(O)CC(=O)COC(C)=O = COC=CC(=O)COC(C)=O + O (water): reverse of the addition of water to the C=C bond | 13.5